Geometry (calculated, gas phase, Å, at the energy minimum):

CC(=O)CC(=O)SC[N+](=O)[O-], C5H7NO4S:

Rotational constants (GHz): 1.738, 0.580, 0.529

18
C5H7NO4S
H -2.3151 1.9436 1.8901
O -1.2758 -1.1312 -0.1010
N -0.7928 0.6920 2.5890
H 1.5756 -2.0407 -0.6262
O 2.1768 0.4847 -2.4062
C -1.7673 1.0924 1.5031
O 0.3249 0.3281 2.2795
H 1.6588 -0.6060 0.3774
C 1.4693 -0.1891 -1.6980
H -0.2817 -1.1640 -2.4503
H 3.0721 -1.0589 -0.6054
O -1.2465 0.7372 3.7189
C 1.9881 -1.0335 -0.5718
H -2.4181 0.2299 1.3795
S -1.0010 1.4964 -0.0435
C -0.0437 -0.2226 -1.9538
C -0.8352 -0.1719 -0.6761
H -0.2882 0.6137 -2.6053

CC(=O)CC(=O)SC[SiH3], C5H10O2SSi:

Rotational constants (GHz): 1.855, 0.646, 0.608

19
C5H10O2SSi
C -0.3544 -1.8137 -1.9349
H -0.6695 -0.2545 -4.1837
Si 0.1782 -0.3430 -2.9777
H 0.4086 3.0557 1.8162
O 2.0095 1.0857 1.8960
H 0.9392 -1.1535 2.1808
C 0.8081 0.9644 1.9262
H -0.9190 2.0072 1.2217
S 0.5612 -1.8586 -0.3793
O -1.4063 -0.1860 0.1262
H -1.4161 -1.7781 -1.6945
H -0.1410 -2.7554 -2.4395
H 0.0621 0.8932 -2.1872
H -0.6262 2.1504 2.9452
H 1.5825 -0.5424 -3.3807
H -0.6518 -0.4634 2.6291
C -0.1372 2.1307 1.9701
C 0.1742 -0.4268 1.9190
C -0.4022 -0.7118 0.5470

CC(=O)CC(=O)SCc1ccc(Cl)cc1, C11H11ClO2S:

Rotational constants (GHz): 0.741, 0.279, 0.239

26
C11H11ClO2S
O -0.6753 -3.9609 0.1835
H 0.6006 -3.1694 2.1664
C 0.1326 1.2588 1.9827
H -0.1821 -1.1989 -0.9389
H 1.1897 1.4452 2.1560
H -3.0414 2.0317 -1.3484
H 1.2769 -2.0515 -1.4009
C -1.0167 2.2255 -2.0263
H 2.0037 -3.1032 1.0665
C 1.0137 -2.6970 1.2777
H 1.0762 2.3619 -2.4543
C 0.2293 -2.1918 -1.1375
C 1.1590 -1.2066 1.4521
C -1.6154 1.6766 0.2252
O 2.0572 -0.5580 0.9722
H -0.3177 -2.6530 -1.9531
C 0.6983 1.8614 -0.3927
C 0.3296 2.1700 -1.6982
S -0.1844 -0.4893 2.3572
H -2.3759 1.4770 0.9692
H 1.7450 1.7975 -0.1321
C 0.0981 -3.0376 0.0981
C -0.2670 1.6139 0.5803
H -0.4509 1.8114 2.7174
C -1.9986 1.9818 -1.0729
Cl -1.4844 2.6045 -3.6493